Conformers of COC/N=C/C=C/S (computed, isolated molecules, atoms numbered as in the SMILES, hydrogens last, ±0.4 kJ/mol):

conformer	shape	ΔE (kJ/mol)
1	C1-O2-C3-N4 83°; O2-C3-N4-C5 9°; N4-C5-C6-C7 180°; C6-C7-S8-H17 0°	0.00
2	C1-O2-C3-N4 -179°; O2-C3-N4-C5 0°; N4-C5-C6-C7 180°; C6-C7-S8-H17 -1°	0.38
3	C1-O2-C3-N4 -83°; O2-C3-N4-C5 -9°; N4-C5-C6-C7 -179°; C6-C7-S8-H17 177°	1.78
4	C1-O2-C3-N4 -179°; O2-C3-N4-C5 1°; N4-C5-C6-C7 180°; C6-C7-S8-H17 175°	2.20
5	C1-O2-C3-N4 67°; O2-C3-N4-C5 128°; N4-C5-C6-C7 179°; C6-C7-S8-H17 -1°	3.74